Bonds broken and formed (computed, isolated molecules, 298.15 K, bond dissociation enthalpies in kJ/mol, ±2 kJ/mol):

CC#Cc1cnco1 + hydrogen fluoride (F) -> Fc1cnco1 + propyne (C#CC); broken C-C in CC#Cc1cnco1 619.9, F-H in hydrogen fluoride (F) 570.3; formed C-F in Fc1cnco1 543.5, C-H in propyne (C#CC) 558.1; ΔH 1190.2 - 1101.6 = 88.6 kJ/mol